**Bonds broken and formed (calculated, gas phase, 298.15 K, bond dissociation enthalpies in kJ/mol, ±2 kJ/mol)**

O=Cc1cc(Cc2ccccc2)n[nH]1 + chloromethane (CCl) -> toluene (Cc1ccccc1) + O=Cc1cc(CCl)n[nH]1: ΔH 2.2 kJ/mol
  broken: C-C in O=Cc1cc(Cc2ccccc2)n[nH]1 389.9, C-Cl in chloromethane (CCl) 349.7
  formed: C-C in toluene (Cc1ccccc1) 431.1, C-Cl in O=Cc1cc(CCl)n[nH]1 306.3

CCC(=O)CC(C)(C)C + hydrogen bromide (Br) -> CC(C)(C)CC(=O)CBr + methane (C): ΔH 17.8 kJ/mol
  broken: C-C in CCC(=O)CC(C)(C)C 352.2, Br-H in hydrogen bromide (Br) 364.7
  formed: C-Br in CC(C)(C)CC(=O)CBr 261.1, C-H in methane (C) 438.0